Enthalpies of isomers (calculated, gas phase, 298.15 K)

C9H16OSi (±0.009 eV):

{"isomer": "C[Si](C)(C)/C=C\\[C@H]1C[C@H]1C=O", "enthalpy_above_the_lowest_of_these_ev": 0.110}
{"isomer": "C[Si](C)(C)/C=C/[C@H]1C[C@@H]1C=O", "enthalpy_above_the_lowest_of_these_ev": 0.000}
{"isomer": "C[Si](C)(C)/C=C\\[C@H]1C[C@@H]1C=O", "enthalpy_above_the_lowest_of_these_ev": 0.004}
{"isomer": "C[Si](C)(C)/C=C/[C@H]1C[C@H]1C=O", "enthalpy_above_the_lowest_of_these_ev": 0.048}

C8H12N2O (±0.009 eV):

{"isomer": "C=C[C@H](CC#N)OC/C=C\\N", "enthalpy_above_the_lowest_of_these_ev": 0.000}
{"isomer": "C=C[C@H](CC#N)OC/C=C/N", "enthalpy_above_the_lowest_of_these_ev": 0.015}

C10H9F4NO (±0.03 eV):

{"isomer": "O=CN(Cc1ccc(F)cc1)CC(F)(F)F", "enthalpy_above_the_lowest_of_these_ev": 0.000}
{"isomer": "O=N[C@H](CF)Cc1ccc(C(F)(F)F)cc1", "enthalpy_above_the_lowest_of_these_ev": 2.390}

C13H24O3 (±0.03 eV):

{"isomer": "CC(=O)O[C@H](C[C@H]1CCCOCC1)C(C)C", "enthalpy_above_the_lowest_of_these_ev": 0.000}
{"isomer": "CC(=O)[C@H]1CCC[C@@H](CCOCCO)CC1", "enthalpy_above_the_lowest_of_these_ev": 0.768}
{"isomer": "OCCOCC[C@H]1CCC[C@@H]1OC1CCC1", "enthalpy_above_the_lowest_of_these_ev": 1.878}